## Computed conformers of CC(C)(C=O)c1ccc(CSc2ccc3[nH]ccc3c2)cc1N (gas phase, atoms numbered as in the SMILES, hydrogens last, machine-learned potential, ±0.004 eV)

conformer  shape                                                                                                                               relative energy (eV)
1          C1-C2-C4-O5 141°; C1-C2-C6-C7 4°; C8-C9-C10-S11 80°; C9-C10-S11-C12 37°; C10-S11-C12-C13 -95°; hydrogen bond N23-H···O5 2.05 Å      0.000
2          C1-C2-C4-O5 -134°; C1-C2-C6-C7 3°; C8-C9-C10-S11 105°; C9-C10-S11-C12 -52°; C10-S11-C12-C13 92°; hydrogen bond N23-H···O5 2.06 Å    0.113
3          C1-C2-C4-O5 133°; C1-C2-C6-C7 -3°; C8-C9-C10-S11 102°; C9-C10-S11-C12 -50°; C10-S11-C12-C13 97°; hydrogen bond N23-H···O5 2.07 Å    0.116
4          C1-C2-C4-O5 109°; C1-C2-C6-C7 -17°; C8-C9-C10-S11 -77°; C9-C10-S11-C12 -46°; C10-S11-C12-C13 96°                                    0.124
5          C1-C2-C4-O5 135°; C1-C2-C6-C7 -2°; C8-C9-C10-S11 -94°; C9-C10-S11-C12 -176°; C10-S11-C12-C13 -85°; hydrogen bond N23-H···O5 2.06 Å  0.199